Conformers (computed, gas phase, atoms numbered as in the SMILES, hydrogens last, ±0.1 kcal/mol)

N[C@H](O[C@@H]1CCc2cccnc2N1)c1cnc(O)cn1

conformer: shape | ΔE (kcal/mol)
1: H21-N1-C2-O3 -53°; N1-C2-O3-C4 154°; C2-O3-C4-C5 177°; N1-C2-C14-C15 70°; N16-C17-O18-H34 0° | 0.00
2: H21-N1-C2-O3 69°; N1-C2-O3-C4 56°; C2-O3-C4-C5 169°; N1-C2-C14-C15 126°; N16-C17-O18-H34 0° | 0.57
3: H21-N1-C2-O3 -47°; N1-C2-O3-C4 -83°; C2-O3-C4-C5 175°; N1-C2-C14-C15 -137°; N16-C17-O18-H34 0°; hydrogen bond N13-H···N20 2.27 Å | 1.20
4: H21-N1-C2-O3 147°; N1-C2-O3-C4 -54°; C2-O3-C4-C5 -152°; N1-C2-C14-C15 163°; N16-C17-O18-H34 0°; hydrogen bond N1-H···N20 2.15 Å | 4.01

N[C@H](OCO)OC(=O)n1nnc(OC(F)(F)F)n1

1: H19-N1-C2-O3 45°; N1-C2-O3-C4 139°; C2-O3-C4-O5 98°; O3-C4-O5-H24 -79°; N1-C2-O6-C7 -157°; hydrogen bond O5-H···O8 1.97 Å | 0.00
2: H19-N1-C2-O3 -178°; N1-C2-O3-C4 71°; C2-O3-C4-O5 -82°; O3-C4-O5-H24 62°; N1-C2-O6-C7 -162°; hydrogen bond O5-H···N1 2.24 Å | 0.15
3: H19-N1-C2-O3 174°; N1-C2-O3-C4 118°; C2-O3-C4-O5 -62°; O3-C4-O5-H24 -62°; N1-C2-O6-C7 -169° | 0.32
4: H19-N1-C2-O3 27°; N1-C2-O3-C4 176°; C2-O3-C4-O5 -64°; O3-C4-O5-H24 -70°; N1-C2-O6-C7 -78° | 0.84
5: H19-N1-C2-O3 55°; N1-C2-O3-C4 151°; C2-O3-C4-O5 84°; O3-C4-O5-H24 -87°; N1-C2-O6-C7 -146°; hydrogen bond O5-H···O8 2.02 Å | 0.94